## Calculated bond dissociation enthalpy by substituent (isolated molecules, 298.15 K, ±2 kJ/mol)

substituent: molecule | product | bond dissociation enthalpy (kJ/mol)
- dimethylamino: CN(C)c1cccc2cc(CN)[nH]c12 | CN(C)c1[c]ccc2cc(CN)[nH]c12 + [H] | 471
- aminomethyl: NCc1cc2cccc(CN)c2[nH]1 | NCc1cc2cc[c]c(CN)c2[nH]1 + [H] | 472
- vinyl: C=Cc1cccc2cc(CN)[nH]c12 | C=Cc1[c]ccc2cc(CN)[nH]c12 + [H] | 472
- cyclopropyl: NCc1cc2cccc(C3CC3)c2[nH]1 | NCc1cc2cc[c]c(C3CC3)c2[nH]1 + [H] | 473
- acetamido: CC(=O)Nc1cccc2cc(CN)[nH]c12 | CC(=O)Nc1[c]ccc2cc(CN)[nH]c12 + [H] | 474
- amino: NCc1cc2cccc(N)c2[nH]1 | NCc1cc2cc[c]c(N)c2[nH]1 + [H] | 475
- mercapto: NCc1cc2cccc(S)c2[nH]1 | NCc1cc2cc[c]c(S)c2[nH]1 + [H] | 476
- methylsulfonyl: CS(=O)(=O)c1cccc2cc(CN)[nH]c12 | CS(=O)(=O)c1[c]ccc2cc(CN)[nH]c12 + [H] | 480

- acetamido: COC(=O)c1cccc(NC(=O)CNC(C)=O)c1 | COC(=O)c1[c]ccc(NC(=O)CNC(C)=O)c1 + [H] | 478
- cyclopropyl: COC(=O)c1cccc(NC(=O)CC2CC2)c1 | COC(=O)c1[c]ccc(NC(=O)CC2CC2)c1 + [H] | 479
- vinyl: C=CCC(=O)Nc1cccc(C(=O)OC)c1 | C=CCC(=O)Nc1cc[c]c(C(=O)OC)c1 + [H] | 479
- ethyl: CCCC(=O)Nc1cccc(C(=O)OC)c1 | CCCC(=O)Nc1cc[c]c(C(=O)OC)c1 + [H] | 479
- methyl: CCC(=O)Nc1cccc(C(=O)OC)c1 | CCC(=O)Nc1cc[c]c(C(=O)OC)c1 + [H] | 479
- methylsulfonyl: COC(=O)c1cccc(NC(=O)CS(C)(=O)=O)c1 | COC(=O)c1[c]ccc(NC(=O)CS(C)(=O)=O)c1 + [H] | 479
- nitro: COC(=O)c1cccc(NC(=O)C[N+](=O)[O-])c1 | COC(=O)c1[c]ccc(NC(=O)C[N+](=O)[O-])c1 + [H] | 479
- hydroxymethyl: COC(=O)c1cccc(NC(=O)CCO)c1 | COC(=O)c1[c]ccc(NC(=O)CCO)c1 + [H] | 479